Electron affinities of radicals, calculated (isolated molecules, 298.15 K, machine-learned potential, ±0.02 eV)

| radical | anion | electron affinity (eV) |
| --- | --- | --- |
| [NH]C(O)CC(F)F | [NH-]C(O)CC(F)F | 1.833 |
| [CH2]C(=O)OC=CCc1ccccc1 | [CH2-]C(=O)OC=CCc1ccccc1 | 2.256 |
| NC([O])CC(F)F | NC([O-])CC(F)F | 2.628 |
| O=[N+]([O-])NCCC[S] | O=[N+]([O-])NCCC[S-] | 2.862 |
| O=S(=O)([N]c1cccc2ccccc12)c1cccnc1 | O=S(=O)([N-]c1cccc2ccccc12)c1cccnc1 | 3.321 |